Conformers (computed, gas phase, atoms numbered as in the SMILES, hydrogens last, machine-learned potential, ±0.4 kJ/mol)

N#CCC[C@@](Oc1nn[nH]n1)(c1nnsc1Br)C(F)F

| conformer | shape | energy above the lowest (kJ/mol) |
| --- | --- | --- |
| 1 | C2-C3-C4-C5 -75°; C3-C4-C5-O6 41°; C4-C5-O6-C7 70°; C5-O6-C7-N8 -4°; C4-C5-C12-N13 16° | 0.00 |
| 2 | C2-C3-C4-C5 -173°; C3-C4-C5-O6 59°; C4-C5-O6-C7 174°; C5-O6-C7-N8 -171°; C4-C5-C12-N13 108° | 1.60 |
| 3 | C2-C3-C4-C5 -84°; C3-C4-C5-O6 36°; C4-C5-O6-C7 71°; C5-O6-C7-N8 176°; C4-C5-C12-N13 16° | 2.73 |
| 4 | C2-C3-C4-C5 177°; C3-C4-C5-O6 161°; C4-C5-O6-C7 70°; C5-O6-C7-N8 176°; C4-C5-C12-N13 13° | 3.85 |
| 5 | C2-C3-C4-C5 -173°; C3-C4-C5-O6 50°; C4-C5-O6-C7 65°; C5-O6-C7-N8 5°; C4-C5-C12-N13 25° | 4.78 |

N#CCC[C@@]1(N(CN)C(=O)[C@@H]2SCSC[C@@H]2CN)CCCCN1

| conformer | shape | energy above the lowest (kJ/mol) |
| --- | --- | --- |
| 1 | C2-C3-C4-C5 -50°; C3-C4-C5-N6 -30°; C4-C5-N6-C7 143°; C5-N6-C7-N8 76°; N6-C7-N8-H30 -41°; C4 on C5 axial; N6 on C5 equatorial; C9 on C11 equatorial; C17 on C16 axial; hydrogen bond N23-H···O10 2.13 Å | 0.00 |
| 2 | C2-C3-C4-C5 77°; C3-C4-C5-N6 55°; C4-C5-N6-C7 -128°; C5-N6-C7-N8 83°; N6-C7-N8-H30 69° | 5.64 |
| 3 | C2-C3-C4-C5 99°; C3-C4-C5-N6 -56°; C4-C5-N6-C7 -75°; C5-N6-C7-N8 136°; N6-C7-N8-H30 -72°; C4 on C5 axial; N6 on C5 equatorial; C9 on C11 equatorial; C17 on C16 axial; hydrogen bond N8-H···N1 2.25 Å | 21.15 |
| 4 | C2-C3-C4-C5 56°; C3-C4-C5-N6 -76°; C4-C5-N6-C7 117°; C5-N6-C7-N8 85°; N6-C7-N8-H30 68°; hydrogen bond N23-H···O10 2.01 Å | 35.96 |

N#CCCOC[P@@](CCO)[C@@H]1CCNC[C@H]1F

| conformer | shape | energy above the lowest (kJ/mol) |
| --- | --- | --- |
| 1 | C2-C3-C4-O5 179°; C3-C4-O5-C6 83°; C4-O5-C6-P7 -168°; O5-C6-P7-C8 -65°; C6-P7-C8-C9 50°; P7 on C11 equatorial; F17 on C16 equatorial | 0.00 |
| 2 | C2-C3-C4-O5 62°; C3-C4-O5-C6 -177°; C4-O5-C6-P7 64°; O5-C6-P7-C8 46°; C6-P7-C8-C9 -149°; P7 on C11 equatorial; F17 on C16 equatorial | 2.66 |
| 3 | C2-C3-C4-O5 66°; C3-C4-O5-C6 -103°; C4-O5-C6-P7 167°; O5-C6-P7-C8 54°; C6-P7-C8-C9 45°; P7 on C11 equatorial; F17 on C16 equatorial; hydrogen bond O10-H···O5 1.87 Å | 4.52 |
| 4 | C2-C3-C4-O5 -179°; C3-C4-O5-C6 -178°; C4-O5-C6-P7 174°; O5-C6-P7-C8 -53°; C6-P7-C8-C9 179°; P7 on C11 equatorial; F17 on C16 equatorial | 6.08 |

N#CCCOC[P@@](CCO)[C@H]1CCNC[C@@H]1F

| conformer | shape | energy above the lowest (kJ/mol) |
| --- | --- | --- |
| 1 | C2-C3-C4-O5 61°; C3-C4-O5-C6 -156°; C4-O5-C6-P7 163°; O5-C6-P7-C8 -49°; C6-P7-C8-C9 -68°; P7 on C11 equatorial; F17 on C16 equatorial; hydrogen bond O10-H···N1 2.17 Å | 0.00 |
| 2 | C2-C3-C4-O5 43°; C3-C4-O5-C6 66°; C4-O5-C6-P7 -177°; O5-C6-P7-C8 90°; C6-P7-C8-C9 -106°; P7 on C11 equatorial; F17 on C16 equatorial; hydrogen bond O10-H···N1 2.16 Å | 21.49 |
| 3 | C2-C3-C4-O5 -67°; C3-C4-O5-C6 97°; C4-O5-C6-P7 -175°; O5-C6-P7-C8 -166°; C6-P7-C8-C9 -85°; P7 on C11 equatorial; F17 on C16 equatorial | 24.13 |
| 4 | C2-C3-C4-O5 -62°; C3-C4-O5-C6 169°; C4-O5-C6-P7 -175°; O5-C6-P7-C8 -57°; C6-P7-C8-C9 -79° | 26.47 |
| 5 | C2-C3-C4-O5 64°; C3-C4-O5-C6 -102°; C4-O5-C6-P7 -169°; O5-C6-P7-C8 -168°; C6-P7-C8-C9 -78°; P7 on C11 equatorial; F17 on C16 equatorial | 29.71 |

N#CCCOC[P@@](CCO)[C@H]1CCNC[C@H]1F

| conformer | shape | energy above the lowest (kJ/mol) |
| --- | --- | --- |
| 1 | C2-C3-C4-O5 62°; C3-C4-O5-C6 -171°; C4-O5-C6-P7 173°; O5-C6-P7-C8 -37°; C6-P7-C8-C9 -59°; P7 on C11 equatorial; F17 on C16 axial | 0.00 |
| 2 | C2-C3-C4-O5 -179°; C3-C4-O5-C6 -179°; C4-O5-C6-P7 -172°; O5-C6-P7-C8 -162°; C6-P7-C8-C9 -89°; P7 on C11 equatorial; F17 on C16 axial | 0.03 |
| 3 | C2-C3-C4-O5 180°; C3-C4-O5-C6 -179°; C4-O5-C6-P7 176°; O5-C6-P7-C8 68°; C6-P7-C8-C9 33°; P7 on C11 equatorial; F17 on C16 axial | 4.17 |
| 4 | C2-C3-C4-O5 63°; C3-C4-O5-C6 -169°; C4-O5-C6-P7 179°; O5-C6-P7-C8 178°; C6-P7-C8-C9 -86°; P7 on C11 equatorial; F17 on C16 axial | 4.35 |
| 5 | C2-C3-C4-O5 -176°; C3-C4-O5-C6 -75°; C4-O5-C6-P7 -170°; O5-C6-P7-C8 -67°; C6-P7-C8-C9 41°; P7 on C11 equatorial; F17 on C16 axial; hydrogen bond O10-H···O5 1.84 Å | 7.01 |

N#CCCc1nc(NN)ccc1Br

| conformer | shape | energy above the lowest (kJ/mol) |
| --- | --- | --- |
| 1 | C2-C3-C4-C5 -64°; C3-C4-C5-N6 1°; N6-C7-N8-N9 18°; C7-N8-N9-H19 -84° | 0.00 |
| 2 | C2-C3-C4-C5 -64°; C3-C4-C5-N6 0°; N6-C7-N8-N9 -12°; C7-N8-N9-H19 -37° | 2.85 |
| 3 | C2-C3-C4-C5 65°; C3-C4-C5-N6 4°; N6-C7-N8-N9 -159°; C7-N8-N9-H19 95° | 3.50 |
| 4 | C2-C3-C4-C5 -178°; C3-C4-C5-N6 90°; N6-C7-N8-N9 15°; C7-N8-N9-H19 28° | 4.17 |
| 5 | C2-C3-C4-C5 -180°; C3-C4-C5-N6 -1°; N6-C7-N8-N9 16°; C7-N8-N9-H19 -85° | 4.90 |